**House of single atoms of C and O, C9O7, calculated**

Start (Å):
O -2.57 0.03 -0.03
C -1.36 -0.03 0.02
O -0.09 0.03 -0.09
O 1.08 -0.01 0.02
C 2.43 -0.04 -0.07
C 2.58 0.83 -0.05
O 2.58 2.06 -0.13
C 2.54 3.37 -0.06
C 1.83 4.26 -0.01
O 1.01 5.01 -0.00
O 0.10 6.01 0.00
C -0.78 5.33 0.04
C -1.59 4.45 0.06
O -2.45 3.67 0.06
C -2.60 2.35 -0.10
C -2.54 1.18 0.10

Relaxed: C5O4, C2O and 2 CO
Energy released: 983 kcal/mol, ±2%

Heated to 2200 K, 1.5 ps at each temperature: C3O2, C2O and 4 CO

* * *

**Snake of single atoms of H and Na, H3Na9**

Start (Å):
Na -0.08 0.02 -0.06
H 0.86 1.39 0.10
Na 2.21 2.21 0.02
Na 3.50 1.29 -0.03
Na 4.50 -0.22 -0.01
H 5.46 -1.62 0.05
Na 6.93 -2.17 -0.01
Na 8.16 -1.03 0.12
Na 8.93 0.49 -0.06
Na 10.00 1.91 0.01
Na 11.53 2.10 -0.05
H 12.58 0.83 -0.09

Relaxed: H3Na9
Energy released: 2065 kJ/mol, ±2%

Heated to 2200 K, 1.5 ps at each temperature: HNa5, 2 HNa and 2 Na

* * *

**Spider of single atoms of C, Cl and Mg, C12Cl12Mg15**

Start (Å):
Mg 2.43 -0.01 -0.01
Mg 1.47 1.87 0.05
Mg -0.59 2.11 -0.07
Mg -1.98 0.93 0.01
Mg -1.91 -0.90 -0.12
Mg -0.61 -2.09 0.09
Mg 1.26 -1.88 0.05
C 3.97 1.67 1.03
C 5.84 2.46 1.62
C 7.11 3.02 0.13
C 8.34 3.60 -1.63
Cl 1.68 4.10 1.11
Cl 2.42 5.97 1.83
Cl 2.90 7.15 0.07
Cl 3.43 8.48 -1.58
Mg -1.77 4.06 1.02
Mg -2.48 5.76 1.95
Mg -3.04 7.20 0.10
Mg -3.58 8.45 -1.53
C -4.03 1.58 1.03
C -5.79 2.32 1.91
C -7.15 2.97 0.03
C -8.47 3.43 -1.52
Cl -4.03 -1.62 1.16
Cl -5.67 -2.52 1.88
Cl -7.20 -2.91 0.04
Cl -8.48 -3.55 -1.64
Mg -1.64 -4.04 1.05
Mg -2.27 -5.74 1.75
Mg -2.88 -7.21 0.17
Mg -3.37 -8.52 -1.45
C 1.74 -4.05 1.09
C 2.48 -5.75 1.72
C 3.03 -7.07 0.24
C 3.59 -8.45 -1.54
Cl 4.16 -1.64 1.00
Cl 5.85 -2.43 1.87
Cl 7.22 -2.93 0.11
Cl 8.53 -3.62 -1.56

Relaxed: C8Cl8Mg9, C4Mg4, MgCl3 and MgCl
Energy released: 11148 kJ/mol, ±2%

Relaxed positions (Å):
Mg (3.47, -0.44, 0.26); Mg (3.94, 3.81, 0.55); Mg (-0.04, 3.57, 0.93); Mg (-2.50, 1.66, 0.41); Mg (-1.57, -1.00, 1.03); Mg (1.24, -2.14, 1.06); Mg (4.37, -3.70, 0.72); C (4.29, 1.46, -0.28); C (4.93, 2.37, -0.83); C (5.35, 3.68, -1.05); C (5.28, 4.89, -0.72); Cl (2.12, 4.05, 1.88); Cl (0.90, 7.06, 3.82); Cl (1.34, 7.70, 0.93); Cl (0.99, 8.09, -1.02); Mg (-2.49, 5.21, 0.93); Mg (-0.87, 7.33, 2.48); Mg (-3.15, 8.48, 1.15); Mg (-2.66, 10.81, -0.85); C (-3.85, 3.28, 0.13); C (-4.42, 4.38, -0.00); C (-4.58, 5.74, 0.04); C (-4.31, 6.93, 0.28); Cl (-3.38, -2.55, 0.76); Cl (-2.61, -5.41, 3.03); Cl (-5.03, -6.43, 0.07); Cl (-6.14, -11.49, -4.29); Mg (-1.57, -3.86, 1.56); Mg (-2.87, -6.65, 1.01); Mg (-4.45, -8.67, -0.51); Mg (-5.43, -10.33, -2.56); C (2.34, -4.13, 0.33); C (1.19, -4.57, 0.21); C (-0.07, -5.12, 0.14); C (-1.20, -5.62, 0.17); Cl (5.23, -1.90, -0.49); Cl (5.39, -4.44, 2.56); Cl (5.75, -5.74, -0.19); Cl (5.57, -6.11, -2.15)

Heated to 2200 K, 1.5 ps at each temperature: C12Cl10Mg11, Mg2Cl2 and 2 Mg